Reaction energies (computed, gas phase, 298.15 K, from a machine-learned potential, ±0.6 kcal/mol)

reaction: reaction enthalpy (kcal/mol); Gibbs energy of reaction (kcal/mol)
CN1CCC(C#N)CC1Cl + Cl -> CN1CCC(C#N)CC1 + ClCl: 35.9; 35.5
CN1CCC(C(N)=O)CC1 -> CN1CCC(C#N)CC1 + O: 16.4; 5.9